Conformers, calculated (isolated molecules, atoms numbered as in the SMILES, hydrogens last, ±0.4 kJ/mol)

**COCC(C)(C)c1ccccc1**

conformer: shape, energy above the lowest (kJ/mol)
1: C1-O2-C3-C4 -178°; O2-C3-C4-C5 -58°; C3-C4-C7-C8 -63°, 0.00
2: C1-O2-C3-C4 177°; O2-C3-C4-C5 177°; C3-C4-C7-C8 -63°, 1.94
3: C1-O2-C3-C4 -179°; O2-C3-C4-C5 -55°; C3-C4-C7-C8 -70°, 2.60
4: C1-O2-C3-C4 -180°; O2-C3-C4-C5 172°; C3-C4-C7-C8 2°, 2.98
5: C1-O2-C3-C4 180°; O2-C3-C4-C5 -60°; C3-C4-C7-C8 180°, 3.16

**O=S(=O)(NCS)c1cccc(O)c1**

1: O1-S2-N4-C5 176°; S2-N4-C5-S6 176°; N4-C5-S6-H17 -65°; O1-S2-C7-C8 -30°; C10-C11-O12-H21 178°, 0.00
2: O1-S2-N4-C5 -51°; S2-N4-C5-S6 174°; N4-C5-S6-H17 -64°; O1-S2-C7-C8 -160°; C10-C11-O12-H21 1°, 1.43
3: O1-S2-N4-C5 163°; S2-N4-C5-S6 179°; N4-C5-S6-H17 -64°; O1-S2-C7-C8 -147°; C10-C11-O12-H21 178°, 3.92
4: O1-S2-N4-C5 29°; S2-N4-C5-S6 -178°; N4-C5-S6-H17 -63°; O1-S2-C7-C8 171°; C10-C11-O12-H21 -1°, 6.05
5: O1-S2-N4-C5 30°; S2-N4-C5-S6 179°; N4-C5-S6-H17 -63°; O1-S2-C7-C8 -9°; C10-C11-O12-H21 1°, 6.10

**C[S@](=O)COC(=O)/C=C\CCl**

1: C1-S2-C4-O5 66°; S2-C4-O5-C6 113°; C4-O5-C6-O7 10°; O5-C6-C8-C9 45°; C8-C9-C10-Cl11 -109°, 0.00
2: C1-S2-C4-O5 53°; S2-C4-O5-C6 -105°; C4-O5-C6-O7 -2°; O5-C6-C8-C9 -173°; C8-C9-C10-Cl11 123°, 1.69
3: C1-S2-C4-O5 -65°; S2-C4-O5-C6 -86°; C4-O5-C6-O7 -1°; O5-C6-C8-C9 -168°; C8-C9-C10-Cl11 134°, 2.02
4: C1-S2-C4-O5 -65°; S2-C4-O5-C6 -90°; C4-O5-C6-O7 0°; O5-C6-C8-C9 171°; C8-C9-C10-Cl11 -134°, 2.46
5: C1-S2-C4-O5 -170°; S2-C4-O5-C6 84°; C4-O5-C6-O7 1°; O5-C6-C8-C9 171°; C8-C9-C10-Cl11 -140°, 2.77

**CS(=O)(=O)[C@H]1CN1c1ccc(F)cc1**

1: C1-S2-C5-C6 -32°; C6-N7-C8-C9 -133°, 0.00
2: C1-S2-C5-C6 -127°; C6-N7-C8-C9 -35°, 6.57
3: C1-S2-C5-C6 -146°; C6-N7-C8-C9 160°, 9.24
4: C1-S2-C5-C6 90°; C6-N7-C8-C9 -45°, 12.59
5: C1-S2-C5-C6 95°; C6-N7-C8-C9 -31°, 17.97

**N[C@H]1N[C@@H]1CF**

1: H7-N1-C2-N3 92°; N3-C4-C5-F6 -157°, 0.00
2: H7-N1-C2-N3 82°; N3-C4-C5-F6 74°, 3.38
3: H7-N1-C2-N3 73°; N3-C4-C5-F6 -161°, 7.26
4: H7-N1-C2-N3 -24°; N3-C4-C5-F6 -159°, 9.32
5: H7-N1-C2-N3 -44°; N3-C4-C5-F6 -53°, 12.31

13
N[C@H]1N[C@@H]1CF conformer 1, 0.00 kJ/mol
N -0.746 1.531 -1.078
C 0.064 0.847 -0.115
N -0.593 0.446 1.131
C -0.249 -0.572 0.122
C 0.810 -1.527 0.561
F 1.428 -2.088 -0.550
H -0.684 2.532 -0.952
H -0.437 1.323 -2.017
H 1.088 1.175 0.032
H -1.579 0.665 1.035
H -1.056 -0.984 -0.469
H 0.389 -2.341 1.150
H 1.565 -1.009 1.150

13
N[C@H]1N[C@@H]1CF conformer 2, 3.38 kJ/mol
N -0.322 -0.331 -2.090
C -0.415 -0.432 -0.673
N 0.653 -1.105 0.079
C 0.469 0.356 0.199
C -0.079 0.928 1.460
F 0.881 0.892 2.464
H -0.643 -1.188 -2.520
H 0.645 -0.210 -2.362
H -1.430 -0.589 -0.331
H 0.286 -1.567 0.904
H 1.264 0.928 -0.264
H -0.936 0.349 1.808
H -0.373 1.968 1.327

13
N[C@H]1N[C@@H]1CF conformer 3, 7.26 kJ/mol
N 2.049 0.130 0.052
C 0.760 -0.472 0.086
N -0.165 -0.335 1.234
C -0.439 0.363 -0.042
C -1.670 -0.119 -0.736
F -1.636 0.251 -2.072
H 2.695 -0.339 0.671
H 2.015 1.109 0.302
H 0.743 -1.464 -0.344
H 0.228 0.326 1.895
H -0.280 1.435 -0.076
H -2.564 0.319 -0.292
H -1.735 -1.204 -0.678

13
N[C@H]1N[C@@H]1CF conformer 4, 9.32 kJ/mol
N -1.298 1.691 -0.486
C -0.197 0.913 -0.013
N -0.430 0.245 1.257
C -0.182 -0.569 0.049
C 1.116 -1.299 -0.054
F 1.381 -1.603 -1.382
H -2.154 1.333 -0.083
H -1.373 1.640 -1.493
H 0.764 1.393 -0.154
H 0.396 0.281 1.843
H -1.055 -1.107 -0.297
H 1.099 -2.239 0.497
H 1.933 -0.677 0.318

**Cc1ccc(C=C=CC(N)=O)cc1**

1: C4-C5-C6-C7 179°; C7-C8-C9-N10 0°; C8-C9-N10-H21 3°, 0.00
2: C4-C5-C6-C7 180°; C7-C8-C9-N10 3°; C8-C9-N10-H21 0°, 0.09
3: C4-C5-C6-C7 1°; C7-C8-C9-N10 4°; C8-C9-N10-H21 -3°, 0.10
4: C4-C5-C6-C7 3°; C7-C8-C9-N10 0°; C8-C9-N10-H21 4°, 0.25
5: C4-C5-C6-C7 8°; C7-C8-C9-N10 180°; C8-C9-N10-H21 177°, 10.99